Calculated vibrations (gas phase, harmonic)

CP(C)[C@H](CC#N)c1ccccc1, C11H14NP

Frequencies (harmonic, cm-1): 37, 45, 51, 87, 107, 173, 196, 198, 216, 230, 256, 284, 294, 361, 381, 410, 507, 546, 576, 627, 690, 710, 729, 742, 777, 821, 830, 857, 875, 906, 932, 950, 966, 968, 987, 1006, 1019, 1046, 1055, 1102, 1173, 1182, 1202, 1215, 1231, 1313, 1320, 1333, 1340, 1350, 1379, 1465, 1468, 1474, 1477, 1482, 1488, 1532, 1632, 1652, 2296, 3023, 3026, 3031, 3064, 3110, 3113, 3113, 3126, 3135, 3173, 3175, 3188, 3198, 3209
Zero-point energy: 581.6 kJ/mol
Entropy at 298.15 K (vibrations below 60 cm^-1 counted as 60): 492.9 J/(mol K)
Rotational constants (GHz): 0.870, 0.576, 0.414

COC(=O)c1cccc(C(=O)[C@@H]2CC[C@@H](CN)CC2)c1, C16H21NO3

Frequencies (harmonic, cm-1): 21, 33, 40, 48, 81, 106, 114, 128, 153, 159, 171, 212, 213, 223, 242, 246, 276, 324, 333, 352, 394, 420, 430, 452, 454, 478, 491, 531, 551, 662, 683, 712, 734, 775, 791, 805, 822, 839, 842, 878, 894, 913, 951, 953, 965, 971, 1001, 1016, 1018, 1021, 1035, 1054, 1063, 1079, 1095, 1109, 1118, 1135, 1150, 1174, 1183, 1186, 1196, 1224, 1234, 1247, 1277, 1294, 1306, 1312, 1322, 1329, 1342, 1345, 1347, 1354, 1374, 1392, 1408, 1416, 1430, 1462, 1483, 1487, 1491, 1496, 1500, 1507, 1508, 1517, 1518, 1630, 1652, 1659, 1736, 1778, 2972, 2979, 3004, 3010, 3020, 3030, 3046, 3053, 3065, 3067, 3081, 3091, 3102, 3150, 3181, 3194, 3211, 3215, 3222, 3500, 3587
Zero-point energy: 919.1 kJ/mol
Entropy at 298.15 K (vibrations below 60 cm^-1 counted as 60): 597.8 J/(mol K)
Rotational constants (GHz): 0.566, 0.154, 0.126

C#CCCOCOCCC(=O)O, C8H12O4

Frequencies (harmonic, cm-1): 25, 45, 81, 91, 99, 112, 127, 179, 225, 298, 329, 343, 380, 454, 486, 516, 549, 588, 624, 640, 654, 678, 799, 813, 866, 954, 989, 1005, 1009, 1070, 1084, 1095, 1127, 1168, 1188, 1216, 1242, 1255, 1307, 1317, 1324, 1348, 1364, 1395, 1421, 1430, 1450, 1459, 1493, 1499, 1514, 1529, 1817, 2178, 3016, 3032, 3043, 3049, 3060, 3076, 3094, 3112, 3116, 3134, 3466, 3777
Zero-point energy: 515.7 kJ/mol
Entropy at 298.15 K (vibrations below 60 cm^-1 counted as 60): 477.2 J/(mol K)
Rotational constants (GHz): 1.387, 0.567, 0.476

C=CC/C=C/[C@H](CC=C)OC=C, C11H16O

Frequencies (harmonic, cm-1): 26, 50, 62, 80, 89, 98, 126, 165, 204, 233, 262, 294, 332, 370, 429, 490, 506, 563, 586, 629, 683, 709, 818, 830, 837, 920, 931, 937, 943, 956, 982, 990, 998, 1002, 1023, 1029, 1051, 1093, 1124, 1136, 1168, 1206, 1235, 1260, 1284, 1312, 1324, 1324, 1327, 1352, 1360, 1379, 1401, 1448, 1452, 1457, 1477, 1478, 1679, 1691, 1693, 1728, 3019, 3027, 3037, 3057, 3092, 3126, 3141, 3142, 3147, 3157, 3172, 3183, 3202, 3235, 3241, 3280
Zero-point energy: 633.3 kJ/mol
Entropy at 298.15 K (vibrations below 60 cm^-1 counted as 60): 497.1 J/(mol K)
Rotational constants (GHz): 1.067, 0.516, 0.375

CCCOCc1ccc([N+](=O)[O-])cc1, C10H13NO3

Frequencies (harmonic, cm-1): 21, 32, 52, 60, 105, 141, 181, 215, 259, 280, 293, 340, 358, 417, 431, 478, 525, 565, 637, 660, 703, 753, 770, 811, 855, 865, 874, 896, 927, 955, 985, 1002, 1033, 1042, 1081, 1119, 1133, 1138, 1154, 1187, 1193, 1229, 1282, 1287, 1316, 1332, 1343, 1381, 1387, 1395, 1416, 1433, 1452, 1487, 1496, 1503, 1517, 1525, 1533, 1586, 1650, 1656, 2986, 3001, 3024, 3039, 3047, 3084, 3087, 3114, 3130, 3184, 3200, 3234, 3235
Zero-point energy: 580.8 kJ/mol
Entropy at 298.15 K (vibrations below 60 cm^-1 counted as 60): 487.3 J/(mol K)
Rotational constants (GHz): 1.455, 0.316, 0.281